One bond to hydrogen stretched or pressed, calculated positions (Å) and forces (eV/Å, ±0.009). Atoms in the order of the SMILES, hydrogens last

molecule,bond,relaxed length (Å),length (Å),"force on H, away from its neighbour (eV/Å)",energy above the relaxed shape (eV)
C#C[C@H](O)[C@@H](O)CCl,C7–H15,1.09,1.00,3.73,0.15

## C#C[C@H](O)[C@@H](O)CCl

15
positions, forces
C -1.51 -0.60 -2.33 0.01 0.01 0.01
C -0.87 0.07 -1.56 0.01 0.01 0.01
C -0.10 0.85 -0.59 -0.02 -0.01 0.00
O 0.86 1.62 -1.28 -0.03 -0.01 -0.02
C 0.60 -0.07 0.41 0.07 -0.07 -0.08
O 1.34 0.81 1.24 -0.01 0.01 0.02
C -0.40 -0.88 1.22 2.16 -2.12 -1.85
Cl 0.47 -1.88 2.42 0.02 -0.02 0.01
H -2.07 -1.17 -3.02 -0.01 0.00 -0.01
H -0.79 1.50 -0.03 0.00 0.00 0.00
H 1.44 1.98 -0.60 0.02 0.01 0.02
H 1.26 -0.74 -0.13 0.00 0.02 0.00
H 1.80 0.28 1.89 0.00 0.00 0.00
H -0.97 -1.55 0.59 0.04 -0.04 -0.05
H -1.01 -0.28 1.74 -2.27 2.22 1.95